Proton affinities of NC(O)C(=O)OCBr, computed (gas phase, 298.15 K, ±1.9 kJ/mol):

ion formed: atom | proton affinity (kJ/mol)
- [NH3+]C(O)C(=O)OCBr: N | 872
- NC(O)C(=[OH+])OCBr: O | 826